# Computed geometry (isolated molecules, Å, at the energy minimum)

40
C9H17BN4O8S
O 3.3760 0.3518 -1.3579
H 0.1720 -0.9838 -3.5033
O 0.2770 -0.3083 -1.6021
C 0.8248 1.7078 1.5028
S -2.9582 -0.5286 -1.0633
O -2.4514 -1.1401 -2.2431
H 1.1343 1.4222 2.5079
C 2.0420 -0.3412 0.6850
H -2.0181 -1.6259 3.4951
O 0.8506 -2.3795 0.6761
B 3.2731 0.4008 -0.0019
H 4.0882 1.0905 1.6358
O -3.0713 -0.0298 1.8321
C 0.3317 0.8544 -0.8140
O -4.3460 -0.4154 -0.8225
H -0.5787 0.5976 -3.2696
H -2.3988 -2.9646 2.3881
N -2.2533 -1.3567 0.1742
C -2.2899 1.0881 -0.9172
H -0.0638 -0.1740 1.0093
H 1.7401 -1.5848 -0.8558
C 0.7240 0.4685 0.6180
H -0.8272 -2.1695 2.2791
H 1.2409 -3.2095 0.9586
N -2.4461 3.2405 -0.8101
H 1.2058 0.4562 -3.2804
H 4.1633 0.8024 -1.6743
H 1.5550 2.4196 1.1120
H 2.2595 -0.4646 1.7510
C -2.4653 -1.0241 1.5184
N -3.1116 2.1930 -0.8884
N 1.9996 -1.6883 0.1189
H -0.1292 2.2237 1.5884
H 1.0707 1.5559 -1.2206
C -1.0052 1.5417 -0.8442
C -1.8835 -2.0103 2.4900
O -1.0339 2.8643 -0.7774
O 4.2115 1.1069 0.6871
C 0.2706 -0.0303 -2.9963
H -1.4793 -1.9564 -0.0852

Structure: CO[C@@H](c1onnc1S(=O)(=O)NC(C)=O)[C@H](C)[C@@H](NO)B(O)O

40
C9H17BN4O8S
C 2.5537 0.7514 4.2225
C -1.9185 -0.3748 -2.5556
H 0.7497 1.8619 -2.1316
C -0.2766 -0.3033 -0.6782
O 2.1169 -0.6026 -0.9791
C 1.1420 -0.0545 -0.2585
B -1.9877 -1.9670 -2.6206
N -2.8816 0.2398 -1.6280
O 1.7308 2.8316 2.0610
H -1.2547 -3.0615 0.7636
N 3.0948 0.4729 0.6364
H -0.5282 1.8865 -3.3389
S 1.0432 1.5926 2.0419
C 3.6859 1.6639 3.8734
H -0.9210 0.2919 -0.0307
O -0.9844 -2.5727 -3.3173
H -2.0840 -0.0088 -3.5797
O 2.5513 -0.0104 5.1565
H -1.1213 -3.5202 -3.3753
H 3.3696 2.7011 3.9493
H 4.0135 1.4965 2.8491
O -0.3694 1.4991 1.8959
N 3.3536 -0.2393 -0.3599
H 4.4932 1.4590 4.5672
H -0.9031 2.1793 -1.6346
H -2.9078 1.2325 -1.8424
C -0.2895 1.5900 -2.3184
H -4.6992 -0.1201 -1.1901
H -3.7397 -2.1236 -1.8847
O -0.5761 -1.6737 -0.5321
C -0.9203 -2.0294 0.7948
H -0.0571 -1.9513 1.4626
H 0.1945 -0.4563 -2.7592
C -0.5143 0.0909 -2.1362
N 1.3929 0.7790 3.4158
H 0.6802 0.1219 3.7030
H -1.7236 -1.3906 1.1679
C 1.7321 0.6276 0.7617
O -4.2123 -0.1987 -2.0151
O -3.0273 -2.7105 -2.1566

Structure: CO[C@@H](c1onnc1S(=O)(=O)NC(C)=O)[C@H](C)[C@H](NO)B(O)O